## Geometry of CO[C@H]1CCCc2sccc21, C9H12OS, computed (gas phase, Å, at the energy minimum)

23
C9H12OS
C -2.373 0.848 0.976
H -2.145 1.373 1.910
C 1.204 -1.360 -1.351
H -2.183 1.521 0.137
H 0.006 2.751 0.653
H -0.162 -2.168 1.730
H 1.202 3.606 -1.520
H -0.050 0.330 1.998
C 0.332 -2.153 -0.378
C 0.386 -1.549 1.021
H 0.985 -1.641 -2.381
C 1.041 2.582 -1.230
C 0.994 0.109 -1.147
C 0.382 0.683 -0.063
H 2.258 -1.595 -1.177
C -0.224 -0.157 1.030
H -3.422 0.565 0.976
H 1.423 -1.482 1.361
H 0.661 -3.191 -0.356
C 0.418 2.110 -0.113
H -0.703 -2.142 -0.720
S 1.596 1.302 -2.226
O -1.627 -0.343 0.871

Rotational constants (GHz): 1.448, 0.890, 0.615